**Computed conformers (isolated molecules, atoms numbered as in the SMILES, hydrogens last, machine-learned potential, ±0.4 kJ/mol)**

**CC(C)[C@H]1CCC(=O)[C@@H](S(C)(=O)=O)C1**

conformer: shape, relative energy (kJ/mol)
1: C1-C2-C4-C5 -69°; C7-C9-S10-C11 -67°, 0.00
2: C1-C2-C4-C5 -67°; C7-C9-S10-C11 -57°, 0.19
3: C1-C2-C4-C5 -69°; C7-C9-S10-C11 57°, 1.67
4: C1-C2-C4-C5 -60°; C7-C9-S10-C11 57°, 2.14
5: C1-C2-C4-C5 75°; C7-C9-S10-C11 -66°, 3.82

**N[C@H]1N[C@H]1CC(=O)O**

1: H9-N1-C2-N3 -148°; N3-C4-C5-C6 148°; C4-C5-C6-O7 -27°; C5-C6-O8-H16 177°, 0.00
2: H9-N1-C2-N3 88°; N3-C4-C5-C6 -89°; C4-C5-C6-O7 -15°; C5-C6-O8-H16 178°, 1.13
3: H9-N1-C2-N3 -33°; N3-C4-C5-C6 0°; C4-C5-C6-O7 91°; C5-C6-O8-H16 176°; hydrogen bond N1-H···O7 2.15 Å, 2.33
4: H9-N1-C2-N3 -25°; N3-C4-C5-C6 -59°; C4-C5-C6-O7 -134°; C5-C6-O8-H16 -8°; hydrogen bond O8-H···N3 1.88 Å, 3.92
5: H9-N1-C2-N3 -156°; N3-C4-C5-C6 -85°; C4-C5-C6-O7 -18°; C5-C6-O8-H16 178°, 9.21

**CP(C)CC(=O)O/N=C/c1ccncc1**

1: C1-P2-C4-C5 43°; P2-C4-C5-O6 80°; C4-C5-O7-N8 174°; C5-O7-N8-C9 178°; N8-C9-C10-C11 -180°, 0.00
2: C1-P2-C4-C5 61°; P2-C4-C5-O6 -79°; C4-C5-O7-N8 -174°; C5-O7-N8-C9 -179°; N8-C9-C10-C11 -3°, 0.03
3: C1-P2-C4-C5 59°; P2-C4-C5-O6 -83°; C4-C5-O7-N8 3°; C5-O7-N8-C9 179°; N8-C9-C10-C11 178°, 2.72
4: C1-P2-C4-C5 68°; P2-C4-C5-O6 -99°; C4-C5-O7-N8 2°; C5-O7-N8-C9 -177°; N8-C9-C10-C11 -9°, 6.70

**CCN1CC[C@H](CN)CC1=O**

1: C1-C2-N3-C4 91°; C5-C6-C7-N8 64°; C6-C7-N8-H24 -173°, 0.00
2: C1-C2-N3-C4 83°; C5-C6-C7-N8 55°; C6-C7-N8-H24 -176°, 1.42
3: C1-C2-N3-C4 -82°; C5-C6-C7-N8 63°; C6-C7-N8-H24 -77°, 1.82
4: C1-C2-N3-C4 -82°; C5-C6-C7-N8 179°; C6-C7-N8-H24 -57°, 2.32
5: C1-C2-N3-C4 92°; C5-C6-C7-N8 178°; C6-C7-N8-H24 -57°, 2.36

**C[C@H](OC(=O)C1CCCC1)Oc1ccc(C=O)nc1Cl**

1: C1-C2-O3-C4 115°; C2-O3-C4-O5 -2°; O3-C4-C6-C7 160°; C1-C2-O11-C12 -172°; C2-O11-C12-C13 8°, 0.00
2: C1-C2-O3-C4 114°; C2-O3-C4-O5 -2°; O3-C4-C6-C7 63°; C1-C2-O11-C12 -173°; C2-O11-C12-C13 9°, 2.31
3: C1-C2-O3-C4 112°; C2-O3-C4-O5 2°; O3-C4-C6-C7 -156°; C1-C2-O11-C12 -170°; C2-O11-C12-C13 6°, 2.62
4: C1-C2-O3-C4 111°; C2-O3-C4-O5 0°; O3-C4-C6-C7 -167°; C1-C2-O11-C12 -172°; C2-O11-C12-C13 7°, 2.68
5: C1-C2-O3-C4 146°; C2-O3-C4-O5 0°; O3-C4-C6-C7 -151°; C1-C2-O11-C12 -175°; C2-O11-C12-C13 -103°, 5.90

**C=CC(=O)/C=C/[C@H](O)C(=C)C**

1: C1-C2-C3-O4 -180°; C2-C3-C5-C6 -180°; C5-C6-C7-O8 2°; C6-C7-O8-H18 180°; C6-C7-C9-C10 -120°, 0.00
2: C1-C2-C3-O4 1°; C2-C3-C5-C6 180°; C5-C6-C7-O8 3°; C6-C7-O8-H18 -180°; C6-C7-C9-C10 -118°, 0.37
3: C1-C2-C3-O4 -4°; C2-C3-C5-C6 -2°; C5-C6-C7-O8 3°; C6-C7-O8-H18 -179°; C6-C7-C9-C10 -119°, 3.62
4: C1-C2-C3-O4 172°; C2-C3-C5-C6 169°; C5-C6-C7-O8 0°; C6-C7-O8-H18 -76°; C6-C7-C9-C10 18°, 4.05
5: C1-C2-C3-O4 0°; C2-C3-C5-C6 176°; C5-C6-C7-O8 0°; C6-C7-O8-H18 -76°; C6-C7-C9-C10 19°, 4.23